Calculated electron affinities of radicals (isolated molecules, 298.15 K, ±1.8 kJ/mol):

| radical | anion | electron affinity (kJ/mol) |
| --- | --- | --- |
| [NH]C(=O)CCCF | [NH-]C(=O)CCCF | 291 |
| NC(=O)[CH]CCF | NC(=O)[CH-]CCF | 167 |